## Geometry (computed, isolated molecules, Å, at the energy minimum)

### CN(c1nnn[nH]1)[P@@](C)C/C=C\Nc1cccc(NO)c1C(N)=O, C13H19N8O2P

Rotational constants (GHz): 0.364, 0.152, 0.116

43
CN(c1nnn[nH]1)[P@@](C)C/C=C\Nc1cccc(NO)c1C(N)=O
C -1.11 1.25 -2.43
H -1.37 2.05 -3.12
O -0.30 1.46 1.08
H -3.38 -2.36 0.43
H 2.82 2.89 -4.15
H 1.76 -1.23 -2.05
C -1.90 -0.93 1.08
H 1.75 1.79 -5.05
H -3.35 -1.18 -1.28
H 1.54 -0.34 2.88
H 0.83 -0.36 -0.81
C -0.93 -0.62 2.07
N 3.91 2.28 -0.44
H 0.04 -1.56 -1.84
H -0.90 1.71 -1.47
N -2.08 -0.09 0.01
C -2.21 0.23 -2.36
H -2.70 -0.04 -3.28
N 0.13 -1.16 4.20
O -0.10 -1.89 5.40
C 0.00 0.51 1.82
H 1.90 1.17 2.06
N 3.64 2.09 -1.75
H -1.53 -3.22 4.19
C -2.51 -2.92 2.30
C -2.59 -0.41 -1.24
H 0.06 -0.19 4.48
H 3.25 1.19 -4.30
C 0.80 -0.78 -1.82
H 0.89 1.86 -0.19
C -2.66 -2.11 1.20
N 1.83 1.96 -0.59
H -1.53 0.76 0.08
N 1.23 0.47 2.37
H 0.72 -2.38 5.51
C 2.42 1.88 -4.20
N 1.63 1.62 -2.98
N 2.84 2.19 0.27
C -0.83 -1.47 3.20
C -1.61 -2.61 3.32
H -3.11 -3.81 2.38
C 2.33 1.88 -1.82
P 0.39 0.42 -3.14

### NC(N)CCO, C3H10N2O

Rotational constants (GHz): 6.495, 2.280, 1.832

16
NC(N)CCO
C 0.17 -0.62 -0.74
H -1.07 -0.99 1.42
N 0.67 1.74 -0.96
C 0.10 -1.84 0.16
C 0.44 0.68 0.01
N -0.63 0.91 0.99
H 1.36 0.57 0.59
H -0.77 -0.52 -1.29
O -1.05 -1.86 0.99
H 0.84 2.63 -0.50
H 0.97 -0.75 -1.47
H -1.50 1.10 0.50
H 0.05 -2.74 -0.45
H -0.13 1.86 -1.56
H -0.43 1.73 1.55
H 1.01 -1.90 0.76